Calculated bonds broken and formed (gas phase, 298.15 K, bond dissociation enthalpies in kcal/mol, machine-learned potential, ±0.6 kcal/mol):

CC(=O)CCC(=O)C=CC1CO1 + S → CC(=O)CCC(=O)S + C=CC1CO1; broken C-C in CC(=O)CCC(=O)C=CC1CO1 98.4, S-H in S 90.9; formed C-S in CC(=O)CCC(=O)S 75.2, C-H in C=CC1CO1 112.2; ΔH 189.3 - 187.4 = 1.9 kcal/mol